Geometry and vibrations, calculated (gas phase, Å, at the energy minimum)

O=C(/C=C/Cl)Cc1ccncc1, C9H8ClNO:

20
O=C(/C=C/Cl)Cc1ccncc1
O -2.021 -0.042 -2.040
C -1.133 -0.544 -1.383
C 0.204 -0.852 -1.950
C 0.443 -0.600 -3.237
Cl 1.948 -0.924 -3.985
C -1.320 -0.875 0.087
C -0.407 -0.031 0.936
C -0.553 1.355 0.968
C 0.322 2.107 1.739
N 1.316 1.584 2.464
C 1.449 0.258 2.428
C 0.624 -0.583 1.688
H 0.966 -1.273 -1.310
H -0.306 -0.172 -3.885
H -1.099 -1.932 0.245
H -2.364 -0.691 0.333
H -1.334 1.840 0.398
H 0.225 3.184 1.777
H 2.255 -0.156 3.020
H 0.785 -1.653 1.706

Vibrational wavenumbers, cm⁻¹: 20, 29, 53, 109, 142, 180, 228, 307, 333, 383, 404, 479, 529, 601, 677, 693, 759, 809, 826, 852, 885, 888, 911, 957, 969, 982, 1006, 1008, 1092, 1098, 1122, 1204, 1230, 1244, 1263, 1281, 1308, 1327, 1372, 1446, 1475, 1531, 1611, 1640, 1646, 1751, 3055, 3125, 3172, 3174, 3189, 3192, 3197, 3218
Zero-point energy: 4.090 eV
Entropy at 298.15 K (vibrations below 60 cm^-1 counted as 60): 444.3 J/(mol K)
Rotational constants (GHz): 1.281, 0.415, 0.358

O=C(/C=C\Cl)Cc1ccncc1, C9H8ClNO:

20
O=C(/C=C\Cl)Cc1ccncc1
O -1.052 1.013 2.620
C -0.114 0.721 1.902
C 0.844 1.799 1.557
C 2.020 1.786 0.922
Cl 2.834 0.432 0.250
C 0.012 -0.681 1.350
C -0.395 -0.740 -0.103
C -1.501 -0.035 -0.572
C -1.851 -0.142 -1.912
N -1.191 -0.892 -2.798
C -0.136 -1.569 -2.338
C 0.297 -1.524 -1.019
H 0.522 2.767 1.922
H 2.578 2.699 0.789
H 1.027 -1.055 1.464
H -0.660 -1.300 1.944
H -2.087 0.586 0.092
H -2.705 0.402 -2.294
H 0.392 -2.175 -3.063
H 1.166 -2.092 -0.715

Vibrational wavenumbers, cm⁻¹: 18, 28, 65, 104, 160, 212, 299, 320, 344, 386, 470, 515, 532, 658, 669, 680, 725, 753, 786, 811, 858, 886, 890, 966, 973, 985, 1005, 1009, 1094, 1109, 1153, 1222, 1230, 1245, 1259, 1293, 1323, 1372, 1385, 1447, 1475, 1532, 1609, 1643, 1646, 1720, 3071, 3131, 3172, 3175, 3178, 3193, 3196, 3216
Zero-point energy: 4.104 eV
Entropy at 298.15 K (vibrations below 60 cm^-1 counted as 60): 435.8 J/(mol K)
Rotational constants (GHz): 1.138, 0.642, 0.479

O=C(CCF)CCCO, C6H11FO2:

20
O=C(CCF)CCCO
O 1.382 0.102 -0.506
C 0.477 -0.440 0.096
C 0.703 -1.050 1.456
C 2.152 -1.001 1.871
F 2.281 -1.608 3.114
C -0.917 -0.573 -0.475
C -1.165 0.291 -1.701
C -1.476 1.735 -1.340
O -0.546 2.291 -0.426
H 0.342 -2.081 1.453
H 0.085 -0.510 2.176
H 2.507 0.023 1.958
H 2.787 -1.536 1.169
H -1.637 -0.358 0.319
H -1.041 -1.633 -0.716
H -0.287 0.250 -2.346
H -2.005 -0.106 -2.273
H -1.535 2.338 -2.250
H -2.444 1.793 -0.841
H 0.337 2.074 -0.737

Vibrational wavenumbers, cm⁻¹: 17, 55, 103, 111, 135, 166, 271, 299, 334, 399, 433, 460, 523, 653, 743, 820, 875, 905, 917, 1023, 1035, 1048, 1084, 1116, 1125, 1132, 1189, 1226, 1256, 1298, 1319, 1334, 1378, 1390, 1412, 1436, 1442, 1454, 1473, 1484, 1525, 1526, 1760, 3020, 3029, 3048, 3052, 3073, 3079, 3084, 3089, 3102, 3143, 3810
Zero-point energy: 4.601 eV
Entropy at 298.15 K (vibrations below 60 cm^-1 counted as 60): 421.2 J/(mol K)
Rotational constants (GHz): 3.719, 0.687, 0.654

C[C@H](c1cncs1)[C@]12CO[C@@H]1SC2, C9H11NOS2:

24
C[C@H](c1cncs1)[C@]12CO[C@@H]1SC2
C 0.775 1.664 -0.954
C 0.305 0.242 -0.654
C -1.194 0.135 -0.677
C -1.955 -0.650 -1.495
N -3.317 -0.574 -1.337
C -3.605 0.274 -0.396
S -2.250 1.030 0.352
C 0.810 -0.427 0.652
C 0.780 0.622 1.810
O 2.171 0.999 1.419
C 2.249 -0.372 0.957
S 2.614 -1.654 -0.388
C 0.891 -1.953 0.363
H 1.858 1.703 -1.043
H 0.330 1.983 -1.896
H 0.476 2.377 -0.188
H 0.653 -0.382 -1.477
H -1.548 -1.304 -2.252
H -4.610 0.509 -0.083
H 0.779 0.201 2.815
H 0.115 1.478 1.734
H 2.508 -0.958 1.842
H 0.990 -2.584 1.242
H 0.175 -2.361 -0.345

Vibrational wavenumbers, cm⁻¹: 27, 64, 97, 165, 194, 226, 260, 279, 286, 325, 354, 402, 483, 496, 539, 574, 622, 647, 656, 702, 727, 767, 785, 809, 832, 879, 883, 894, 918, 948, 988, 1009, 1032, 1067, 1105, 1124, 1139, 1150, 1180, 1219, 1241, 1254, 1272, 1295, 1321, 1356, 1379, 1421, 1429, 1452, 1479, 1492, 1496, 1516, 1555, 3018, 3049, 3067, 3068, 3084, 3122, 3144, 3148, 3161, 3213, 3229
Zero-point energy: 5.090 eV
Entropy at 298.15 K (vibrations below 60 cm^-1 counted as 60): 448.9 J/(mol K)
Rotational constants (GHz): 1.258, 0.444, 0.386

C[C@H](c1cncs1)[C@@]12CO[C@H]1SC2, C9H11NOS2:

24
C[C@H](c1cncs1)[C@@]12CO[C@H]1SC2
C 1.205 1.674 0.017
C -0.032 0.806 -0.216
C -0.685 0.436 1.082
C -0.156 0.416 2.341
N -1.002 0.049 3.359
C -2.184 -0.199 2.878
S -2.346 -0.007 1.178
C 0.402 -0.369 -1.136
C 1.140 -1.431 -0.257
O -0.182 -2.092 -0.059
C -0.508 -1.505 -1.337
S -1.633 -0.442 -2.430
C 0.175 0.120 -2.598
H 0.944 2.569 0.578
H 1.973 1.138 0.574
H 1.639 1.979 -0.935
H -0.756 1.395 -0.778
H 0.863 0.674 2.583
H -3.024 -0.503 3.483
H 1.814 -2.101 -0.789
H 1.546 -1.111 0.699
H -0.135 -2.208 -2.086
H 0.667 -0.473 -3.364
H 0.274 1.185 -2.791

Vibrational wavenumbers, cm⁻¹: 57, 62, 99, 189, 209, 229, 248, 266, 276, 320, 348, 385, 437, 518, 546, 570, 605, 625, 688, 704, 758, 765, 794, 812, 831, 876, 888, 897, 915, 951, 986, 1007, 1033, 1069, 1099, 1121, 1146, 1146, 1165, 1183, 1249, 1262, 1271, 1320, 1323, 1334, 1399, 1414, 1426, 1452, 1478, 1494, 1503, 1511, 1561, 3017, 3040, 3065, 3072, 3082, 3112, 3128, 3146, 3158, 3220, 3228
Zero-point energy: 5.089 eV
Entropy at 298.15 K (vibrations below 60 cm^-1 counted as 60): 447.9 J/(mol K)
Rotational constants (GHz): 1.098, 0.536, 0.478

C[C@H](c1cncs1)[C@@]12CO[C@@H]1SC2, C9H11NOS2:

24
C[C@H](c1cncs1)[C@@]12CO[C@@H]1SC2
C 0.116 -0.639 -2.036
C 0.534 -0.153 -0.650
C 0.533 -1.249 0.373
C 1.565 -1.655 1.169
N 1.296 -2.665 2.060
C 0.056 -3.034 1.948
S -0.861 -2.187 0.760
C -0.300 1.028 -0.174
C 0.280 1.813 1.020
O 0.533 2.972 0.186
C -0.191 2.392 -0.883
S -2.018 2.601 -0.849
C -1.831 0.913 -0.148
H -0.878 -1.086 -2.019
H 0.811 -1.394 -2.399
H 0.102 0.189 -2.744
H 1.568 0.204 -0.709
H 2.560 -1.237 1.130
H -0.397 -3.811 2.543
H 1.203 1.426 1.448
H -0.442 2.034 1.807
H 0.262 2.587 -1.851
H -2.238 0.164 -0.822
H -2.263 0.790 0.842

Vibrational wavenumbers, cm⁻¹: 30, 56, 75, 99, 175, 188, 225, 259, 264, 310, 372, 393, 471, 517, 575, 619, 622, 655, 712, 719, 763, 769, 810, 876, 880, 882, 904, 927, 979, 990, 1004, 1014, 1044, 1084, 1110, 1140, 1155, 1178, 1200, 1211, 1232, 1255, 1276, 1304, 1315, 1342, 1365, 1376, 1418, 1455, 1489, 1500, 1509, 1518, 1560, 3024, 3041, 3052, 3075, 3114, 3117, 3122, 3126, 3135, 3216, 3230
Zero-point energy: 5.110 eV
Entropy at 298.15 K (vibrations below 60 cm^-1 counted as 60): 458.2 J/(mol K)
Rotational constants (GHz): 1.344, 0.403, 0.379